Calculated conformers (isolated molecules, atoms numbered as in the SMILES, hydrogens last, ±0.004 eV)

**O=C(O)c1cc[nH]n1**

conformer	shape	relative energy (eV)
1	O1-C2-O3-H9 180°; O1-C2-C4-C5 1°; hydrogen bond O3-H···N8 2.11 Å	0.000
2	O1-C2-O3-H9 0°; O1-C2-C4-C5 0°	0.037
3	O1-C2-O3-H9 0°; O1-C2-C4-C5 180°	0.073

**O=C(O)c1ccn[nH]1**

conformer	shape	relative energy (eV)
1	O1-C2-O3-H9 0°; O1-C2-C4-C5 -180°	0.000
2	O1-C2-O3-H9 0°; O1-C2-C4-C5 0°	0.040
3	O1-C2-O3-H9 -180°; O1-C2-C4-C5 -180°	0.202